Calculated positions (nm), relaxed molecules. Atoms in no particular order

21
C9H11N
H 0.0403 0.0881 0.1625
C -0.1490 0.0220 -0.0618
H 0.1792 -0.0943 0.1672
C -0.2010 -0.0706 0.0182
H -0.2955 -0.1174 -0.0049
C 0.1384 -0.1604 -0.0282
C -0.0178 0.0924 -0.0391
N 0.0582 0.0444 0.0740
H -0.1512 0.4116 0.0120
H -0.2413 0.2502 0.0084
H -0.2016 0.0512 -0.1521
H 0.0844 -0.1451 -0.1205
H 0.0444 0.0751 -0.1278
H -0.1494 -0.1029 0.1076
C 0.2199 -0.2764 -0.0180
C 0.2885 -0.3758 -0.0114
C -0.1482 0.3043 0.0000
H 0.3487 -0.4629 -0.0053
C 0.1274 -0.0736 0.0745
C -0.0332 0.2417 -0.0242
H 0.0590 0.2982 -0.0309

SMILES: C#C/C=C/NC(C=C)C=C


21
C9H11Br
C -0.1598 -0.0428 -0.0092
H -0.2190 -0.0016 -0.0899
H -0.0059 0.0889 -0.2267
H 0.0525 0.2162 0.0443
C -0.0095 -0.1488 0.1984
H 0.1690 -0.0381 -0.0991
C 0.0608 0.1408 -0.1571
H 0.0495 -0.1895 0.2794
C -0.1183 -0.2197 0.1490
C 0.1867 0.0576 -0.1475
H 0.2328 0.0419 -0.2444
C -0.1936 -0.1664 0.0449
Br 0.3238 0.1453 -0.0395
H -0.2787 -0.2207 0.0063
H -0.1444 -0.3156 0.1914
C 0.0239 -0.0251 0.1440
H 0.0843 0.2378 -0.2010
H -0.1008 0.2206 -0.0412
C -0.0117 0.1602 -0.0237
C -0.0507 0.0293 0.0395
H 0.1090 0.0296 0.1823

SMILES: BrCCCc1ccccc1


15
C3H7ClO3S
O -0.1308 -0.1028 -0.1150
O 0.0188 0.0838 -0.1726
H 0.2462 0.0278 0.0785
C 0.2045 -0.0663 0.0440
H -0.2782 0.0976 0.0123
O -0.0202 0.0247 0.0629
H -0.2543 0.1566 -0.1547
C 0.0647 -0.0868 0.0982
H 0.0207 -0.1791 0.0611
H -0.1650 0.2331 -0.0204
C -0.2076 0.1406 -0.0579
S -0.0778 0.0262 -0.0850
H 0.2069 -0.0699 -0.0643
Cl 0.3068 -0.1980 0.1060
H 0.0653 -0.0876 0.2068

SMILES: CS(=O)(=O)OCCCl


18
C5H10O2Si
C 0.0984 -0.0399 -0.0676
H -0.0985 0.0480 -0.0763
Si -0.0544 -0.2702 -0.0194
H -0.1741 0.2514 0.0418
O 0.1955 -0.0540 -0.1389
H 0.1548 -0.1860 0.0755
H -0.0491 0.3626 0.1181
H -0.0896 -0.3583 0.0933
C 0.0337 0.1823 0.0215
C 0.0637 -0.1368 0.0414
C 0.0057 0.0792 -0.0846
H 0.1349 0.2212 0.0235
H -0.1774 -0.2078 -0.0723
H 0.0235 0.1222 -0.1831
H 0.0160 -0.0848 0.1246
O -0.0197 0.1547 0.1515
C -0.0727 0.2652 0.0774
H 0.0094 -0.3489 -0.1264

SMILES: O=C(C[SiH3])C[C@H]1CO1